**Calculated reaction enthalpies from bond strengths (gas phase, 298.15 K, bond dissociation enthalpies in kcal/mol, machine-learned potential, ±0.6 kcal/mol)**

C=C(C)C(CN)COc1ccccc1 + chloromethane, CCl → methane, C + C=C(C)C(CN)C(Cl)Oc1ccccc1: ΔH -8.0 kcal/mol
  broken: H-C in C=C(C)C(CN)COc1ccccc1 95.9, C-Cl in chloromethane, CCl 83.6
  formed: H-C in methane, C 104.7, C-Cl in C=C(C)C(CN)C(Cl)Oc1ccccc1 82.8